**Calculated bond lengths and angles of COC/C(O)=C/C(=O)OC (gas phase, atoms numbered as in the SMILES, hydrogens last)**

bond,length (Å)
C1-O2,1.410
O2-C3,1.400
C3-C4,1.494
C4-O5,1.333
C4=C6,1.350
C6-C7,1.447
C7=O8,1.227
C7-O9,1.336
O9-C10,1.431

angle,value (degrees)
C1-O2-C3,111.2
O2-C3-C4,110.4
C3-C4-O5,111.6
C3-C4-C6,124.1
O5-C4-C6,124.4
C4-C6-C7,119.3
C6-C7-O8,124.6
C6-C7-O9,113.4
O8-C7-O9,122.0
C7-O9-C10,114.8